Deprotonation enthalpies, computed (isolated molecules, 298.15 K, ±0.7 kcal/mol)

Cc1cnc(NC(=O)N(N)c2noc(C(=O)O)n2)cc1C(F)F:

{"ion_formed": "Cc1cnc([N-]C(=O)N(N)c2noc(C(=O)O)n2)cc1C(F)F", "atom": "N", "deprotonation_enthalpy_kcal_per_mol": 331.3}
{"ion_formed": "Cc1cnc(NC(=O)N([NH-])c2noc(C(=O)O)n2)cc1C(F)F", "atom": "N", "deprotonation_enthalpy_kcal_per_mol": 347.9}

Cc1cnc(NN)c(S(N)(=O)=O)c1P(C)CC=NO:

{"ion_formed": "Cc1cnc(NN)c(S([NH-])(=O)=O)c1P(C)CC=NO", "atom": "N", "deprotonation_enthalpy_kcal_per_mol": 333.6}
{"ion_formed": "Cc1cnc([N-]N)c(S(N)(=O)=O)c1P(C)CC=NO", "atom": "N", "deprotonation_enthalpy_kcal_per_mol": 339.2}
{"ion_formed": "Cc1cnc(NN)c(S(N)(=O)=O)c1P(C)CC=N[O-]", "atom": "O", "deprotonation_enthalpy_kcal_per_mol": 343.6}
{"ion_formed": "Cc1cnc(N[NH-])c(S(N)(=O)=O)c1P(C)CC=NO", "atom": "N", "deprotonation_enthalpy_kcal_per_mol": 368.4}